Bond lengths and angles (calculated, isolated molecules, atoms numbered as in the SMILES, hydrogens last):

O/N=C\O[C@@H](c1ccccc1)[C@@H]1OCCS1:

| bond | length (Å) |
| --- | --- |
| O1-N2 | 1.410 |
| N2=C3 | 1.272 |
| C3-O4 | 1.342 |
| O4-C5 | 1.423 |
| C5-C6 | 1.501 |
| C6:C7 | 1.392 |
| C7:C8 | 1.391 |
| C8:C9 | 1.390 |
| C9:C10 | 1.391 |
| C10:C11 | 1.390 |
| C5-C12 | 1.532 |
| C12-O13 | 1.413 |
| O13-C14 | 1.424 |
| C14-C15 | 1.514 |
| C15-S16 | 1.806 |
| C11:C6 | 1.394 |
| S16-C12 | 1.823 |
| O1-H17 | 0.960 |
| C3-H18 | 1.081 |
| C5-H19 | 1.096 |
| C7-H20 | 1.080 |
| C8-H21 | 1.081 |
| C9-H22 | 1.081 |
| C10-H23 | 1.081 |
| C11-H24 | 1.083 |
| C12-H25 | 1.092 |
| C14-H26 | 1.089 |
| C14-H27 | 1.092 |
| C15-H28 | 1.088 |
| C15-H29 | 1.087 |

| angle | value (degrees) |
| --- | --- |
| O1-N2-C3 | 110.8 |
| N2-C3-O4 | 124.0 |
| C3-O4-C5 | 115.8 |
| O4-C5-C6 | 109.5 |
| O4-C5-C12 | 109.4 |
| C6-C5-C12 | 111.8 |
| C5-C6-C7 | 121.4 |
| C5-C6-C11 | 119.0 |
| C7-C6-C11 | 119.6 |
| C6-C7-C8 | 119.9 |
| C7-C8-C9 | 120.4 |
| C8-C9-C10 | 119.8 |
| C9-C10-C11 | 119.9 |
| C10-C11-C6 | 120.4 |

O/N=C\O[C@@H](c1ccccc1)[C@H]1OCCS1:

| bond | length (Å) |
| --- | --- |
| O1-N2 | 1.406 |
| N2=C3 | 1.271 |
| C3-O4 | 1.344 |
| O4-C5 | 1.430 |
| C5-C6 | 1.503 |
| C6:C7 | 1.392 |
| C7:C8 | 1.391 |
| C8:C9 | 1.390 |
| C9:C10 | 1.391 |
| C10:C11 | 1.389 |
| C5-C12 | 1.519 |
| C12-O13 | 1.400 |
| O13-C14 | 1.416 |
| C14-C15 | 1.522 |
| C15-S16 | 1.817 |
| C11:C6 | 1.395 |
| S16-C12 | 1.844 |
| O1-H17 | 0.959 |
| C3-H18 | 1.080 |
| C5-H19 | 1.093 |
| C7-H20 | 1.082 |
| C8-H21 | 1.081 |
| C9-H22 | 1.081 |
| C10-H23 | 1.081 |
| C11-H24 | 1.081 |
| C12-H25 | 1.094 |
| C14-H26 | 1.094 |
| C14-H27 | 1.087 |
| C15-H28 | 1.087 |
| C15-H29 | 1.087 |

| angle | value (degrees) |
| --- | --- |
| O1-N2-C3 | 111.0 |
| N2-C3-O4 | 123.8 |
| C3-O4-C5 | 116.1 |
| O4-C5-C6 | 107.7 |
| O4-C5-C12 | 108.8 |
| C6-C5-C12 | 111.1 |
| C5-C6-C7 | 120.5 |
| C5-C6-C11 | 119.9 |
| C7-C6-C11 | 119.6 |
| C6-C7-C8 | 120.2 |
| C7-C8-C9 | 120.0 |
| C8-C9-C10 | 119.9 |
| C9-C10-C11 | 120.2 |
| C10-C11-C6 | 120.0 |

O/N=C/O[C@@]1(C(F)(F)F)CNC[C@H](OCC2CCCCC2)C1:

| bond | length (Å) |
| --- | --- |
| O1-N2 | 1.411 |
| N2=C3 | 1.270 |
| C3-O4 | 1.339 |
| O4-C5 | 1.439 |
| C5-C6 | 1.531 |
| C6-F7 | 1.333 |
| C6-F8 | 1.341 |
| C6-F9 | 1.332 |
| C5-C10 | 1.540 |
| C10-N11 | 1.452 |
| N11-C12 | 1.472 |
| C12-C13 | 1.523 |
| C13-O14 | 1.415 |
| O14-C15 | 1.421 |
| C15-C16 | 1.519 |
| C16-C17 | 1.527 |
| C17-C18 | 1.526 |
| C18-C19 | 1.525 |
| C19-C20 | 1.525 |
| C20-C21 | 1.526 |
| C13-C22 | 1.517 |
| C22-C5 | 1.539 |
| C21-C16 | 1.526 |
| O1-H23 | 0.960 |
| C3-H24 | 1.083 |
| C10-H25 | 1.088 |
| C10-H26 | 1.088 |
| N11-H27 | 1.007 |
| C12-H28 | 1.093 |
| C12-H29 | 1.092 |
| C13-H30 | 1.092 |
| C15-H31 | 1.096 |
| C15-H32 | 1.092 |
| C16-H33 | 1.096 |
| C17-H34 | 1.096 |
| C17-H35 | 1.092 |
| C18-H36 | 1.091 |
| C18-H37 | 1.094 |
| C19-H38 | 1.091 |
| C19-H39 | 1.095 |
| C20-H40 | 1.092 |
| C20-H41 | 1.094 |
| C21-H42 | 1.099 |
| C21-H43 | 1.091 |
| C22-H44 | 1.090 |
| C22-H45 | 1.087 |

| angle | value (degrees) |
| --- | --- |
| O1-N2-C3 | 109.3 |
| N2-C3-O4 | 123.9 |
| C3-O4-C5 | 121.6 |
| O4-C5-C6 | 100.4 |
| O4-C5-C10 | 110.2 |
| O4-C5-C22 | 114.1 |
| C6-C5-C10 | 110.7 |
| C6-C5-C22 | 109.4 |
| C10-C5-C22 | 111.5 |
| C5-C6-F7 | 112.1 |
| C5-C6-F8 | 110.7 |
| C5-C6-F9 | 111.7 |
| F7-C6-F8 | 107.2 |
| F7-C6-F9 | 107.7 |

O/N=C\OC1CCC1:

| bond | length (Å) |
| --- | --- |
| O1-N2 | 1.404 |
| N2=C3 | 1.273 |
| C3-O4 | 1.340 |
| O4-C5 | 1.420 |
| C5-C6 | 1.538 |
| C6-C7 | 1.547 |
| C7-C8 | 1.547 |
| C8-C5 | 1.526 |
| O1-H9 | 0.959 |
| C3-H10 | 1.082 |
| C5-H11 | 1.093 |
| C6-H12 | 1.089 |
| C6-H13 | 1.087 |
| C7-H14 | 1.086 |
| C7-H15 | 1.088 |
| C8-H16 | 1.089 |
| C8-H17 | 1.086 |

| angle | value (degrees) |
| --- | --- |
| O1-N2-C3 | 110.9 |
| N2-C3-O4 | 124.7 |
| C3-O4-C5 | 114.2 |
| O4-C5-C6 | 118.6 |
| O4-C5-C8 | 114.1 |
| C6-C5-C8 | 89.2 |
| C5-C6-C7 | 87.1 |
| C6-C7-C8 | 88.1 |
| C7-C8-C5 | 87.5 |

O/N=C/O[C@@H]1CS[C@@H]2C[C@H]3CCOC[C@@H]3CC[C@@H]2C1:

| bond | length (Å) |
| --- | --- |
| O1-N2 | 1.414 |
| N2=C3 | 1.273 |
| C3-O4 | 1.337 |
| O4-C5 | 1.447 |
| C5-C6 | 1.528 |
| C6-S7 | 1.800 |
| S7-C8 | 1.837 |
| C8-C9 | 1.528 |
| C9-C10 | 1.526 |
| C10-C11 | 1.525 |
| C11-C12 | 1.519 |
| C12-O13 | 1.417 |
| O13-C14 | 1.415 |
| C14-C15 | 1.523 |
| C15-C16 | 1.534 |
| C16-C17 | 1.529 |
| C17-C18 | 1.537 |
| C18-C19 | 1.530 |
| C19-C5 | 1.525 |
| C18-C8 | 1.542 |
| C15-C10 | 1.527 |
| O1-H20 | 0.959 |
| C3-H21 | 1.083 |
| C5-H22 | 1.090 |
| C6-H23 | 1.087 |
| C6-H24 | 1.089 |
| C8-H25 | 1.092 |
| C9-H26 | 1.096 |
| C9-H27 | 1.092 |
| C10-H28 | 1.097 |
| C11-H29 | 1.093 |
| C11-H30 | 1.093 |
| C12-H31 | 1.099 |
| C12-H32 | 1.088 |
| C14-H33 | 1.101 |
| C14-H34 | 1.089 |
| C15-H35 | 1.095 |
| C16-H36 | 1.093 |
| C16-H37 | 1.093 |
| C17-H38 | 1.092 |
| C17-H39 | 1.089 |
| C18-H40 | 1.096 |
| C19-H41 | 1.090 |
| C19-H42 | 1.091 |

| angle | value (degrees) |
| --- | --- |
| O1-N2-C3 | 108.9 |
| N2-C3-O4 | 123.0 |
| C3-O4-C5 | 116.7 |
| O4-C5-C6 | 109.5 |
| O4-C5-C19 | 106.5 |
| C6-C5-C19 | 114.1 |
| C5-C6-S7 | 112.4 |
| C6-S7-C8 | 102.5 |
| S7-C8-C9 | 109.9 |
| S7-C8-C18 | 113.4 |
| C9-C8-C18 | 116.4 |
| C8-C9-C10 | 113.7 |
| C9-C10-C11 | 113.6 |
| C9-C10-C15 | 112.4 |

O/N=C/O[C@@H]1CS[C@H]2C[C@@H]3CCOC[C@@H]3CC[C@@H]2C1:

| bond | length (Å) |
| --- | --- |
| O1-N2 | 1.415 |
| N2=C3 | 1.273 |
| C3-O4 | 1.337 |
| O4-C5 | 1.444 |
| C5-C6 | 1.510 |
| C6-S7 | 1.799 |
| S7-C8 | 1.820 |
| C8-C9 | 1.532 |
| C9-C10 | 1.532 |
| C10-C11 | 1.534 |
| C11-C12 | 1.521 |
| C12-O13 | 1.417 |
| O13-C14 | 1.415 |
| C14-C15 | 1.521 |
| C15-C16 | 1.535 |
| C16-C17 | 1.528 |
| C17-C18 | 1.554 |
| C18-C19 | 1.534 |
| C19-C5 | 1.517 |
| C18-C8 | 1.533 |
| C15-C10 | 1.534 |
| O1-H20 | 0.958 |
| C3-H21 | 1.083 |
| C5-H22 | 1.091 |
| C6-H23 | 1.089 |
| C6-H24 | 1.091 |
| C8-H25 | 1.092 |
| C9-H26 | 1.092 |
| C9-H27 | 1.095 |
| C10-H28 | 1.092 |
| C11-H29 | 1.093 |
| C11-H30 | 1.092 |
| C12-H31 | 1.088 |
| C12-H32 | 1.097 |
| C14-H33 | 1.100 |
| C14-H34 | 1.090 |
| C15-H35 | 1.095 |
| C16-H36 | 1.091 |
| C16-H37 | 1.093 |
| C17-H38 | 1.091 |
| C17-H39 | 1.091 |
| C18-H40 | 1.094 |
| C19-H41 | 1.090 |
| C19-H42 | 1.096 |

| angle | value (degrees) |
| --- | --- |
| O1-N2-C3 | 108.8 |
| N2-C3-O4 | 123.1 |
| C3-O4-C5 | 116.9 |
| O4-C5-C6 | 105.8 |
| O4-C5-C19 | 109.5 |
| C6-C5-C19 | 112.2 |
| C5-C6-S7 | 109.7 |
| C6-S7-C8 | 99.6 |
| S7-C8-C9 | 104.1 |
| S7-C8-C18 | 111.8 |
| C9-C8-C18 | 116.2 |
| C8-C9-C10 | 117.7 |
| C9-C10-C11 | 109.8 |
| C9-C10-C15 | 116.3 |